# Vibrations, calculated (gas phase, harmonic)

## Cc1cnnc2c1C[C@H](N(N)C(=O)O)C[C@]2(Cl)[C@H](C)Cl, C12H16Cl2N4O2

Vibrational wavenumbers, cm⁻¹: 26, 41, 59, 60, 75, 103, 133, 144, 152, 161, 180, 192, 212, 230, 251, 254, 273, 281, 301, 330, 347, 376, 382, 404, 461, 480, 518, 528, 531, 546, 561, 572, 628, 652, 688, 710, 747, 781, 800, 848, 872, 900, 904, 932, 938, 994, 1006, 1022, 1053, 1058, 1067, 1096, 1118, 1125, 1155, 1159, 1170, 1192, 1204, 1217, 1245, 1286, 1298, 1304, 1321, 1330, 1348, 1355, 1362, 1383, 1391, 1418, 1420, 1431, 1469, 1478, 1486, 1493, 1494, 1498, 1500, 1508, 1600, 1616, 1706, 1786, 3026, 3040, 3056, 3060, 3078, 3104, 3115, 3128, 3132, 3136, 3143, 3149, 3180, 3473, 3545, 3810
Zero-point energy: 178.5 kcal/mol
Entropy at 298.15 K (vibrations below 60 cm^-1 counted as 60): 605.0 J/(mol K)
Rotational constants (GHz): 0.363, 0.231, 0.183

## Cc1cnnc2c1C[C@H](N(N)C(=O)O)C[C@]2(Cl)[C@@H](C)Cl, C12H16Cl2N4O2

Vibrational wavenumbers, cm⁻¹: 26, 39, 61, 65, 83, 93, 136, 148, 152, 168, 178, 202, 208, 226, 234, 247, 252, 282, 318, 324, 341, 375, 387, 424, 461, 481, 515, 528, 530, 545, 554, 575, 628, 652, 701, 710, 756, 780, 804, 847, 872, 899, 906, 932, 938, 990, 1010, 1024, 1051, 1059, 1067, 1105, 1115, 1122, 1139, 1160, 1170, 1194, 1202, 1216, 1239, 1282, 1296, 1302, 1319, 1330, 1350, 1357, 1360, 1378, 1391, 1416, 1420, 1431, 1466, 1479, 1484, 1491, 1494, 1495, 1500, 1507, 1599, 1614, 1705, 1784, 3024, 3040, 3055, 3062, 3077, 3105, 3125, 3135, 3136, 3138, 3142, 3154, 3180, 3471, 3542, 3810
Zero-point energy: 178.5 kcal/mol
Entropy at 298.15 K (vibrations below 60 cm^-1 counted as 60): 604.4 J/(mol K)
Rotational constants (GHz): 0.332, 0.247, 0.172

## Cc1cnnc2c1C[C@H](N(N)C(=O)O)C[C@@]2(Cl)[C@@H](C)Cl, C12H16Cl2N4O2

Vibrational wavenumbers, cm⁻¹: 17, 34, 57, 62, 76, 79, 134, 148, 158, 173, 192, 215, 215, 229, 245, 250, 262, 283, 309, 320, 354, 373, 382, 397, 427, 487, 501, 526, 535, 540, 577, 583, 621, 646, 691, 718, 776, 785, 811, 841, 862, 885, 912, 917, 934, 986, 1003, 1021, 1049, 1059, 1062, 1097, 1120, 1125, 1149, 1153, 1177, 1182, 1206, 1235, 1244, 1288, 1302, 1306, 1321, 1325, 1351, 1356, 1362, 1381, 1392, 1417, 1420, 1430, 1468, 1474, 1487, 1493, 1494, 1498, 1500, 1515, 1598, 1616, 1705, 1787, 3036, 3040, 3056, 3063, 3087, 3105, 3112, 3125, 3135, 3144, 3145, 3162, 3179, 3473, 3548, 3809
Zero-point energy: 178.6 kcal/mol
Entropy at 298.15 K (vibrations below 60 cm^-1 counted as 60): 604.6 J/(mol K)
Rotational constants (GHz): 0.371, 0.238, 0.193

## Cc1cnnc2c1CC[C@H](NN)C2, C9H14N4

Vibrational wavenumbers, cm⁻¹: 58, 95, 143, 144, 162, 214, 228, 268, 281, 289, 331, 400, 449, 487, 505, 513, 548, 570, 644, 681, 758, 817, 837, 852, 913, 914, 932, 974, 985, 1031, 1043, 1057, 1076, 1101, 1115, 1151, 1160, 1176, 1213, 1226, 1245, 1271, 1293, 1310, 1321, 1345, 1365, 1376, 1397, 1419, 1426, 1464, 1480, 1488, 1493, 1496, 1505, 1510, 1605, 1615, 1672, 2935, 3016, 3033, 3039, 3042, 3072, 3088, 3103, 3116, 3132, 3173, 3455, 3473, 3585
Zero-point energy: 145.4 kcal/mol
Entropy at 298.15 K (vibrations below 60 cm^-1 counted as 60): 445.1 J/(mol K)
Rotational constants (GHz): 1.711, 0.498, 0.398